## Conformers (computed, isolated molecules, atoms numbered as in the SMILES, hydrogens last, ±0.1 kcal/mol)

### NS(=O)(=O)C#Cc1nc(F)nc2c1ccc1ccccc12

conformer  shape               ΔE (kcal/mol)
1          H22-N1-S2-O3 -179°  0.00
2          H22-N1-S2-O3 -179°  0.00
3          H22-N1-S2-O3 135°   0.80
4          H22-N1-S2-O3 137°   0.83
5          H22-N1-S2-O3 0°     1.60

### Fc1ccc([C@@H](Br)CC2CCC2)cc1

conformer  shape                                                    ΔE (kcal/mol)
1          C4-C5-C6-Br7 119°; C5-C6-C8-C9 62°; C6-C8-C9-C10 177°    0.00
2          C4-C5-C6-Br7 112°; C5-C6-C8-C9 174°; C6-C8-C9-C10 -62°   0.07
3          C4-C5-C6-Br7 114°; C5-C6-C8-C9 62°; C6-C8-C9-C10 172°    0.77
4          C4-C5-C6-Br7 104°; C5-C6-C8-C9 170°; C6-C8-C9-C10 -73°   1.11
5          C4-C5-C6-Br7 104°; C5-C6-C8-C9 171°; C6-C8-C9-C10 -172°  1.19